Computed geometry (gas phase, Å, at the energy minimum)

31
C12H12F3NO2S
C -0.8233 -0.7712 -1.9421
C 0.1238 -1.0010 -0.8326
C 0.1670 -0.1245 0.2610
H 2.5112 -3.2245 0.0670
C 1.2007 0.5179 2.4913
S 0.2423 2.6124 4.0259
H 2.5906 -1.7145 2.0203
H 0.9221 -2.7482 -1.7821
H -0.8215 1.5270 -0.6733
H 2.0955 1.1375 2.3729
C 1.8593 -2.3644 0.1159
H 1.3015 3.2341 3.4921
C -0.3121 2.1148 1.3383
C 0.9694 -2.1018 -0.9169
H 0.5848 2.6364 0.9914
H -1.0930 2.8623 1.4689
C 0.0031 1.4390 2.6626
C 1.9006 -1.5146 1.2101
F 0.0185 0.0152 -5.2022
C 1.0728 -0.3938 1.2923
N -2.0898 -0.8603 -1.9496
F -1.7264 0.7469 -4.1906
H -3.5192 -1.3037 -0.8613
H 1.3531 -0.0761 3.3925
O -2.5768 -1.2350 -0.6921
C -0.7501 1.0727 0.3166
O -0.1716 -0.4451 -3.1138
H -1.7552 0.7226 0.5628
C -0.8743 -0.2642 -4.2677
F -1.5378 -1.3496 -4.6363
H -0.8650 0.8538 2.9789

Structure: O/N=C(/OC(F)(F)F)c1cccc2c1CC[C@H](S)C2

34
C13H16N2O2S
H -0.8429 -1.1278 -0.6450
C -2.4525 0.5534 1.0290
H 2.2741 -0.9607 1.4777
H 3.0944 0.9632 0.2861
H 3.9794 -0.5017 -0.1030
H -0.4653 0.3779 -2.7305
C 2.8313 0.2794 -1.7323
H 1.6096 1.3232 -3.1363
H -2.5850 2.5715 1.7638
H 0.0507 -0.4374 1.4209
O -1.1036 2.3336 -0.2892
C 0.3126 0.0336 -2.0478
H 0.6136 -0.9517 -2.4049
H 0.8178 0.9939 0.7502
C 1.7709 -2.1431 -0.1378
N -2.6953 -0.7418 1.2014
O -2.5971 0.8088 -1.5550
C 1.5208 0.9677 -2.1089
H -3.8348 1.7690 3.8226
H 1.5092 -4.1968 -1.0632
C -3.3356 -1.0562 2.3274
C 3.0268 0.0112 -0.2469
C -3.4967 1.0796 3.0604
C -0.3226 -0.1694 -0.6619
N -3.7579 -0.2115 3.2686
C 0.5938 -0.0559 0.5552
C 1.6300 -3.2337 -0.6332
C -2.8191 1.5323 1.9345
H 1.3537 1.8547 -1.4936
H 2.9007 -0.6636 -2.2810
H -3.5327 -2.1063 2.4929
C 1.9321 -0.8110 0.4505
S -1.6483 1.0208 -0.5028
H 3.6679 0.8950 -2.0678

Structure: C#C[C@H]1CCCC[C@H](S(=O)(=O)c2ccncn2)C1

14
C7H3F3S
H -2.9738 -1.3537 2.2044
F 2.6037 0.6589 1.0461
F 1.3647 -0.9958 1.6531
C 1.2984 0.6582 -1.3468
S 0.2625 0.5623 -2.6980
C 0.6721 0.2545 -0.2060
C -1.0282 -0.0234 -1.7498
H -1.9816 -0.2536 -2.1932
C -2.3204 -1.0074 1.4429
C -0.6851 -0.1459 -0.4273
C -1.5739 -0.6126 0.5818
H 2.3126 1.0035 -1.4464
F 0.7109 1.0210 2.0093
C 1.3379 0.2339 1.1297

Structure: C#Cc1cscc1C(F)(F)F

24
C7H15NO
C 1.8061 -1.2561 -1.3462
H -2.7564 1.8698 0.0395
H -0.5126 2.9501 0.0666
H -1.3033 -2.0718 0.2418
H 0.3390 -1.9987 0.9070
C -0.8662 2.3578 0.9199
H 2.2277 -1.6295 -2.2700
H 3.6862 -0.9398 -0.3811
H 2.2849 -0.5945 0.6365
C 0.5426 -0.8250 -1.3901
H 2.7562 -2.2603 0.3021
C 2.6762 -1.2608 -0.1303
H -0.9224 -0.9772 1.5916
C -1.8868 1.3402 0.4360
O 0.2235 1.7554 1.5931
C -0.5407 -1.4084 0.6689
H 0.5084 1.0325 1.0150
H -2.2358 0.7488 1.2838
H -1.0360 1.0750 -1.5042
H -2.1423 -0.2220 -1.0393
H -1.3277 3.0452 1.6274
N -0.1767 -0.3416 -0.2640
H 0.0036 -0.8330 -2.3336
C -1.3474 0.4437 -0.6705

Structure: C/C=C\N(C)CCCO

25
C9H15Br
Br 1.5326 0.9031 2.8663
H -1.2366 -3.4406 -0.0906
H 1.4841 2.9051 -0.3819
H 2.0307 -0.0558 0.0882
H -1.0786 2.2758 0.4927
C 1.5016 0.7438 -0.4332
C 1.7772 2.0729 0.2656
H 1.8313 0.7367 -1.4704
C -0.1359 -1.9266 -1.2219
H 0.7925 -2.4940 -1.2233
H 0.0947 -1.2797 0.8439
H -2.4417 -0.7018 -0.7593
C -1.8680 -1.3460 -0.0907
H 0.6797 3.0148 1.9304
H -0.5150 0.8594 -1.2129
C -0.4637 1.4555 0.8687
C -1.4378 -2.6455 -0.8066
C -0.3813 -0.9212 -0.0733
C -0.0211 0.5303 -0.2942
H -1.0471 0.9319 1.6236
C 0.8155 2.0563 1.4419
H -0.2542 -1.4321 -2.1879
H 2.8141 2.2181 0.5591
H -2.0818 -3.0302 -1.5938
H -2.3912 -1.4301 0.8598

Structure: Br[C@H]1CC[C@@H](C2CCC2)C1

10
C3H2F3NS
H -0.9667 1.2849 0.7286
C -0.6153 0.4582 0.1174
F 0.4436 1.9710 -1.2994
N -0.4083 -0.6915 0.9331
S -0.2358 -3.4493 0.8646
H -1.3404 0.2582 -0.6703
F 1.1757 -0.0597 -1.3257
F 1.6077 1.2168 0.3527
C 0.6774 0.8954 -0.5425
C -0.3379 -1.8841 0.8415

Structure: FC(F)(F)CN=C=S